## Bond dissociation enthalpy by substituent, calculated (isolated molecules, 298.15 K, from a machine-learned potential, ±0.02 eV)

{"substituent": "hydroxymethyl", "molecule": "COP(=O)(OC)OCCCCO", "product": "COP(=O)(OC)OC[CH]CCO + [H]", "bond_dissociation_enthalpy_ev": 4.242}
{"substituent": "H", "molecule": "CCCOP(=O)(OC)OC", "product": "C[CH]COP(=O)(OC)OC + [H]", "bond_dissociation_enthalpy_ev": 4.325}
{"substituent": "acetyl", "molecule": "COP(=O)(OC)OCCCC(C)=O", "product": "COP(=O)(OC)OC[CH]CC(C)=O + [H]", "bond_dissociation_enthalpy_ev": 4.363}
{"substituent": "acetoxy", "molecule": "COP(=O)(OC)OCCCOC(C)=O", "product": "COP(=O)(OC)OC[CH]COC(C)=O + [H]", "bond_dissociation_enthalpy_ev": 4.390}
{"substituent": "mercapto", "molecule": "COP(=O)(OC)OCCCS", "product": "COP(=O)(OC)OC[CH]CS + [H]", "bond_dissociation_enthalpy_ev": 4.279}
{"substituent": "hydroxy", "molecule": "COP(=O)(OC)OCCCO", "product": "COP(=O)(OC)OC[CH]CO + [H]", "bond_dissociation_enthalpy_ev": 4.318}
{"substituent": "carboxy", "molecule": "COP(=O)(OC)OCCCC(=O)O", "product": "COP(=O)(OC)OC[CH]CC(=O)O + [H]", "bond_dissociation_enthalpy_ev": 4.385}